# Calculated geometry (isolated molecules, Å, at the energy minimum)

## CC#Cc1cccc(/C=C/SC)c1, C12H12S

Rotational constants (GHz): 1.028, 0.291, 0.231

25
CC#Cc1cccc(/C=C/SC)c1
C -0.1010 0.5986 1.6797
H 1.7458 -1.5761 3.5133
H 0.2183 -2.1247 -5.6900
C 1.5553 -1.3892 -1.0873
H -0.6332 -0.9868 -4.6355
H -3.5716 3.6108 1.4798
C 0.2747 0.1727 0.4050
H 0.1432 0.2935 3.7914
C 0.4311 -0.0418 2.8058
H 2.3939 -2.3242 1.2516
C -0.0321 -1.8932 -4.6578
H -0.1213 0.6973 -0.4532
C 1.6949 -1.5071 1.3715
C 1.1638 -0.8915 0.2339
H -0.5866 -2.7219 -4.2263
C 1.3286 -1.0872 2.6444
C -1.7807 2.6147 1.9672
H 0.0106 -0.5293 -2.2567
C -1.0119 1.6920 1.8342
S 1.5256 -1.6361 -3.7885
H 2.4253 -2.0361 -1.1157
H -3.0591 3.7898 3.1580
C -2.7069 3.7302 2.1300
H -2.2219 4.6726 1.8811
C 0.9152 -1.1271 -2.2359

## CC(=O)/C=C/c1cccc(B(O)O)c1, C10H11BO3

Rotational constants (GHz): 1.577, 0.274, 0.234

25
CC(=O)/C=C/c1cccc(B(O)O)c1
C -2.2012 1.8925 0.2404
C 3.7434 -1.0054 0.6213
C -1.0604 2.3832 0.8705
H 3.2882 -2.3281 -1.0083
C 0.1471 0.3819 0.2555
H -0.9886 -1.0597 -0.8504
H 4.5492 -2.8993 0.1048
O -4.6745 0.6754 -1.1507
C 3.5948 -2.3879 0.0359
C -2.1976 0.6460 -0.3895
C 1.3502 -0.4517 0.2275
H -1.0827 3.3486 1.3558
C 2.5676 -0.1144 0.6809
C 0.1054 1.6347 0.8798
H 2.8357 -2.9556 0.5730
H 2.7696 0.8538 1.1202
H 1.2143 -1.4313 -0.2167
H -4.7009 1.5128 -0.6894
H 0.9820 2.0219 1.3800
H -3.0964 2.5034 0.2521
H -4.1585 -1.4238 -2.1357
O -3.3357 -1.1490 -1.7262
C -1.0092 -0.0914 -0.3665
O 4.8163 -0.6132 1.0429
B -3.4579 0.0566 -1.1073

## CC(=O)/C=C\c1cccc(B(O)O)c1, C10H11BO3

Rotational constants (GHz): 0.927, 0.508, 0.363

25
CC(=O)/C=C\c1cccc(B(O)O)c1
H -2.6013 2.3470 0.0217
B -1.4332 1.1393 2.1876
O -0.7854 0.4877 3.1965
H -2.2403 2.3398 3.4687
O -2.2331 2.1886 2.5213
H -2.4521 1.7588 -2.3771
H -0.0187 -0.9395 0.9589
H -1.0608 -0.1495 -3.0989
H 1.9489 0.5778 -0.6432
O 2.6277 -2.0344 1.1088
C -1.9080 1.1817 -1.6428
H -0.2276 -0.2366 2.9135
C 2.3115 -1.4176 0.1113
H 2.1033 -3.0183 -1.3533
C 2.7001 0.0255 -0.0848
C -0.5311 -0.3117 0.2384
C 0.4441 -1.7529 -1.5571
C -1.1267 0.1077 -2.0496
H 0.0667 -2.3416 -2.3856
C -1.3093 0.7639 0.6716
C -0.4067 -0.6398 -1.1139
H 2.8885 0.4922 0.8781
C -1.9922 1.5119 -0.2948
C 1.6118 -2.1171 -1.0088
H 3.6240 0.0375 -0.6666